## Conformers (calculated, gas phase, atoms numbered as in the SMILES, hydrogens last, ±0.4 kJ/mol)

### OCC[C@@]12CCNCC[C@@]1(Nc1ncno1)[C@H](/C=N/O)CCN2

{"conformer": "1", "shape": "H24-O1-C2-C3 172°; O1-C2-C3-C4 69°; C2-C3-C4-C5 56°; C9-C10-N11-C12 35°; C10-N11-C12-N13 -5°; C3 on C4 axial; C5 on C4 equatorial; C9 on C10 equatorial; N11 on C10 axial; C18 on C17 equatorial; hydrogen bond N11-H···N23 2.14 Å", "energy_above_the_lowest_kj_per_mol": 0.00}
{"conformer": "2", "shape": "H24-O1-C2-C3 179°; O1-C2-C3-C4 -80°; C2-C3-C4-C5 61°; C9-C10-N11-C12 11°; C10-N11-C12-N13 -14°; C3 on C4 axial; C5 on C4 equatorial; C9 on C10 equatorial; N11 on C10 axial; C18 on C17 equatorial", "energy_above_the_lowest_kj_per_mol": 23.00}
{"conformer": "3", "shape": "H24-O1-C2-C3 173°; O1-C2-C3-C4 62°; C2-C3-C4-C5 52°; C9-C10-N11-C12 10°; C10-N11-C12-N13 -154°; C3 on C4 axial; C5 on C4 equatorial; C9 on C10 equatorial; N11 on C10 axial; C18 on C17 equatorial; hydrogen bond N11-H···N23 2.10 Å; hydrogen bond N23-H···O1 2.26 Å", "energy_above_the_lowest_kj_per_mol": 25.68}
{"conformer": "4", "shape": "H24-O1-C2-C3 1°; O1-C2-C3-C4 -82°; C2-C3-C4-C5 39°; C9-C10-N11-C12 57°; C10-N11-C12-N13 155°; C3 on C4 axial; C5 on C4 equatorial; C9 on C10 equatorial; N11 on C10 axial; C18 on C17 equatorial; hydrogen bond O1-H···N7 1.89 Å; hydrogen bond N11-H···N23 2.08 Å", "energy_above_the_lowest_kj_per_mol": 26.26}

### O=C(O)n1cnnc1

{"conformer": "1", "shape": "O1-C2-O3-H9 0°; O1-C2-N4-C5 0°", "energy_above_the_lowest_kj_per_mol": 0.00}
{"conformer": "2", "shape": "O1-C2-O3-H9 -180°; O1-C2-N4-C5 -179°", "energy_above_the_lowest_kj_per_mol": 30.49}

### CC(=O)[C@@H](O)CC(=O)CC(C)C

{"conformer": "1", "shape": "C1-C2-C4-O5 24°; C2-C4-O5-H17 70°; C2-C4-C6-C7 -61°; C4-C6-C7-O8 -19°; C6-C7-C9-C10 -82°; hydrogen bond O5-H···O8 2.03 Å", "energy_above_the_lowest_kj_per_mol": 0.00}
{"conformer": "2", "shape": "C1-C2-C4-O5 36°; C2-C4-O5-H17 73°; C2-C4-C6-C7 -59°; C4-C6-C7-O8 -31°; C6-C7-C9-C10 -178°; hydrogen bond O5-H···O8 2.00 Å", "energy_above_the_lowest_kj_per_mol": 1.64}
{"conformer": "3", "shape": "C1-C2-C4-O5 19°; C2-C4-O5-H17 -174°; C2-C4-C6-C7 175°; C4-C6-C7-O8 7°; C6-C7-C9-C10 171°; hydrogen bond O5-H···O8 2.08 Å", "energy_above_the_lowest_kj_per_mol": 4.00}
{"conformer": "4", "shape": "C1-C2-C4-O5 17°; C2-C4-O5-H17 -177°; C2-C4-C6-C7 175°; C4-C6-C7-O8 14°; C6-C7-C9-C10 80°; hydrogen bond O5-H···O8 2.04 Å", "energy_above_the_lowest_kj_per_mol": 5.47}

### 3-carboxymethylpyridine, O=C(O)Cc1cccnc1

{"conformer": "1", "shape": "O1-C2-O3-H11 1°; O1-C2-C4-C5 -83°; C2-C4-C5-C6 65°", "energy_above_the_lowest_kj_per_mol": 0.00}
{"conformer": "2", "shape": "O1-C2-O3-H11 -2°; O1-C2-C4-C5 104°; C2-C4-C5-C6 80°", "energy_above_the_lowest_kj_per_mol": 1.16}
{"conformer": "3", "shape": "O1-C2-O3-H11 0°; O1-C2-C4-C5 -5°; C2-C4-C5-C6 -104°", "energy_above_the_lowest_kj_per_mol": 2.26}
{"conformer": "4", "shape": "O1-C2-O3-H11 176°; O1-C2-C4-C5 -151°; C2-C4-C5-C6 74°", "energy_above_the_lowest_kj_per_mol": 16.89}

### C#CCC[C@@H](Br)[Si](C)(C)C

{"conformer": "1", "shape": "C2-C3-C4-C5 61°; C3-C4-C5-Br6 64°; C4-C5-Si7-C8 62°", "energy_above_the_lowest_kj_per_mol": 0.00}
{"conformer": "2", "shape": "C2-C3-C4-C5 178°; C3-C4-C5-Br6 64°; C4-C5-Si7-C8 61°", "energy_above_the_lowest_kj_per_mol": 3.00}
{"conformer": "3", "shape": "C2-C3-C4-C5 177°; C3-C4-C5-Br6 -68°; C4-C5-Si7-C8 -77°", "energy_above_the_lowest_kj_per_mol": 7.39}
{"conformer": "4", "shape": "C2-C3-C4-C5 -56°; C3-C4-C5-Br6 175°; C4-C5-Si7-C8 -169°", "energy_above_the_lowest_kj_per_mol": 8.15}
{"conformer": "5", "shape": "C2-C3-C4-C5 -178°; C3-C4-C5-Br6 165°; C4-C5-Si7-C8 -177°", "energy_above_the_lowest_kj_per_mol": 12.19}

### CSCC(=O)Cc1ccc(C#N)cc1

{"conformer": "1", "shape": "C1-S2-C3-C4 59°; S2-C3-C4-O5 -115°; C3-C4-C6-C7 -112°; C4-C6-C7-C8 -67°", "energy_above_the_lowest_kj_per_mol": 0.00}
{"conformer": "2", "shape": "C1-S2-C3-C4 60°; S2-C3-C4-O5 -114°; C3-C4-C6-C7 -114°; C4-C6-C7-C8 110°", "energy_above_the_lowest_kj_per_mol": 0.02}
{"conformer": "3", "shape": "C1-S2-C3-C4 68°; S2-C3-C4-O5 -98°; C3-C4-C6-C7 79°; C4-C6-C7-C8 64°", "energy_above_the_lowest_kj_per_mol": 1.85}
{"conformer": "4", "shape": "C1-S2-C3-C4 68°; S2-C3-C4-O5 -100°; C3-C4-C6-C7 72°; C4-C6-C7-C8 66°", "energy_above_the_lowest_kj_per_mol": 1.95}